**Heats of reaction, calculated (gas phase, 298.15 K, ±0.6 kcal/mol)**

reaction	type	reaction enthalpy (kcal/mol)
NCCC(=O)OC(Cl)C=O + Cl -> NCCC(=O)OCC=O + ClCl	reverse of the chlorination of a saturated carbon	26.1
CCCN + O=CCOC=O -> NCCC(=O)OCC=O + C	reverse of the exchange of groups with methane	-11.8
NCCC(=O)OCC(O)Cl + Cl -> NCCC(=O)OCCO + ClCl	reverse of the chlorination of a saturated carbon	36.5
CCCN + O=COCCO -> NCCC(=O)OCCO + C	reverse of the exchange of groups with methane	-11.4
CC(=O)OCCl + CCN -> NCCC(=O)OCCl + C	reverse of the exchange of groups with methane	-5.5
NCCC(=O)OC(Cl)Cl + Cl -> NCCC(=O)OCCl + ClCl	reverse of the chlorination of a saturated carbon	25.2
NCOC(=O)CC(N)Cl + Cl -> NCCC(=O)OCN + ClCl	reverse of the chlorination of a saturated carbon	33.0
CC(=O)OCN + CCN -> NCCC(=O)OCN + C	reverse of the exchange of groups with methane	-4.7